Bond lengths and angles (computed, isolated molecules, atoms numbered as in the SMILES, hydrogens last)

**COC(=O)COCOc1cnsc1[C@@](N)(C(F)(F)F)S(N)(=O)=O**

bond: length (Å)
C1-O2: 1.439
O2-C3: 1.330
C3=O4: 1.203
C3-C5: 1.515
C5-O6: 1.407
O6-C7: 1.374
C7-O8: 1.427
O8-C9: 1.360
C9:C10: 1.420
C10:N11: 1.318
N11:S12: 1.632
S12:C13: 1.709
C13-C14: 1.503
C14-N15: 1.446
C14-C16: 1.541
C16-F17: 1.332
C16-F18: 1.337
C16-F19: 1.329
C14-S20: 1.867
S20-N21: 1.601
S20=O22: 1.429
S20=O23: 1.425
C13:C9: 1.381
C1-H24: 1.083
C1-H25: 1.086
C1-H26: 1.087
C5-H27: 1.089
C5-H28: 1.092
C7-H29: 1.089
C7-H30: 1.097
C10-H31: 1.080
N15-H32: 1.015
N15-H33: 1.012
N21-H34: 1.016
N21-H35: 1.008

angle: value (degrees)
C1-O2-C3: 114.6
O2-C3-O4: 124.5
O2-C3-C5: 109.7
O4-C3-C5: 125.8
C3-C5-O6: 112.0
C5-O6-C7: 114.9
O6-C7-O8: 108.8
C7-O8-C9: 115.3
O8-C9-C10: 125.6
O8-C9-C13: 123.8
C10-C9-C13: 110.6
C9-C10-N11: 115.8
C10-N11-S12: 109.8
N11-S12-C13: 96.0

**COC(=O)COCSc1cnn(B(O)O)n1**

bond: length (Å)
C1-O2: 1.434
O2-C3: 1.338
C3=O4: 1.203
C3-C5: 1.515
C5-O6: 1.402
O6-C7: 1.399
C7-S8: 1.824
S8-C9: 1.747
C9:C10: 1.410
C10:N11: 1.322
N11:N12: 1.339
N12-B13: 1.484
B13-O14: 1.344
B13-O15: 1.343
N12:N16: 1.333
N16:C9: 1.330
C1-H17: 1.087
C1-H18: 1.086
C1-H19: 1.083
C5-H20: 1.087
C5-H21: 1.094
C7-H22: 1.090
C7-H23: 1.085
C10-H24: 1.075
O14-H25: 0.961
O15-H26: 0.962

angle: value (degrees)
C1-O2-C3: 114.5
O2-C3-O4: 124.3
O2-C3-C5: 109.8
O4-C3-C5: 125.8
C3-C5-O6: 113.1
C5-O6-C7: 115.5
O6-C7-S8: 114.6
C7-S8-C9: 99.0
S8-C9-C10: 129.4
S8-C9-N16: 122.5
C10-C9-N16: 108.1
C9-C10-N11: 108.7
C10-N11-N12: 104.2
N11-N12-B13: 122.6